# Reaction enthalpies from bond strengths (calculated, gas phase, 298.15 K, bond dissociation enthalpies in kJ/mol, from a machine-learned potential, ±3 kJ/mol)

CC(=O)ON1CCC(C(=O)O)CC1=O + O -> CC(=O)O + O=C(O)C1CCN(O)C(=O)C1: ΔH -7 kJ/mol
  broken: C-O in CC(=O)ON1CCC(C(=O)O)CC1=O 306, O-H in O 496
  formed: C-O in CC(=O)O 457, O-H in O=C(O)C1CCN(O)C(=O)C1 352